**Enthalpies of isomers (calculated, gas phase, 298.15 K)**

**C9H12N2O (±0.01 eV)**

isomer: enthalpy above the lowest of these (eV)
- NCC/N=C\Oc1ccccc1: 0.022
- NCC/N=C/Oc1ccccc1: 0.000

**C10H19PS (±0.01 eV)**

- CP(C)[C@@H]1C[C@H]2CCCCS[C@@H]21: 0.120
- CP(C)[C@@H]1C[C@@H]2CCCCS[C@H]21: 0.084
- CP(C)[C@@H]1C[C@@H]2CCCCS[C@@H]21: 0.056
- CP(C)[C@@H]1C[C@H]2CCCCS[C@H]21: 0.000

**C11H12S (±0.02 eV)**

- C(#CC1CCC1)Cc1cccs1: 1.780
- C(=CCC1CC1)=Cc1cccs1: 1.729
- C=CCC=C=CCc1cccs1: 1.610
- C=CC/C=C/C(=C)c1cccs1: 0.894
- C=CCC(=S)Cc1ccccc1: 0.186
- C=CCCC(=S)c1ccccc1: 0.145
- C=CCC(=S)c1ccc(C)cc1: 0.039
- C=C(C)CC(=S)c1ccccc1: 0.000

**C6H8O4S (±0.02 eV)**

- CS(=O)(=O)[C@@H]1C=C1CC(=O)O: 2.417
- CS(=O)(=O)/C=C\C(C=O)C=O: 2.083
- CC(=O)CC(=S)OCC(=O)O: 0.338
- COC(=O)CC(=S)CC(=O)O: 0.179
- O=C(O)CCOC(=O)/C=C\S: 0.000

**C6H9NO3S (±0.02 eV)**

- C[S@@](=O)/C(=C\[N+](=O)[O-])C1CC1: 5.666
- C[S@@](=O)[C@H]1C[C@@H]1/C=C/[N+](=O)[O-]: 5.411
- CC(=O)NC1=CCCS1(=O)=O: 1.004
- CC(=O)N[C@@H]1COC(=O)[C@@H]1S: 0.000

**C8H11BrO (±0.009 eV)**

- CC#CCC[C@@H](Br)[C@H]1CO1: 0.040
- CC#CCC[C@@H](Br)[C@@H]1CO1: 0.000

**C7H15NO (±0.008 eV)**

- CN[C@@H]1CC[C@@H](OC)C1: 0.004
- CN[C@@H]1CC[C@H](OC)C1: 0.000

**C5H9N (±0.013 eV)**

- N/C=C\C1CC1: 1.280
- CCCCC#N: 0.000